Reaction thermochemistry (calculated, gas phase, 298.15 K, from a machine-learned potential, ±3 kJ/mol)

{"reaction": "C#Cc1cocc1C(=O)OC + nitric acid (O[N+](=O)[O-]) -> C#Cc1c(C(=O)OC)coc1[N+](=O)[O-] + water (O)", "type": "nitration of the aromatic ring with nitric acid", "reaction_enthalpy_kj_per_mol": -90}
{"reaction": "C#Cc1cocc1C(=O)OC + hydrogen ([H][H]) -> C=Cc1cocc1C(=O)OC", "type": "hydrogenation of the C#C bond to C=C", "reaction_enthalpy_kj_per_mol": -176}
{"reaction": "CCc1cnccn1 + chlorine (ClCl) -> CC(Cl)c1cnccn1 + hydrogen chloride (Cl)", "type": "chlorination of a saturated carbon", "reaction_enthalpy_kj_per_mol": -120}
{"reaction": "CCc1cnccn1 + nitric acid (O[N+](=O)[O-]) -> CCc1nccnc1[N+](=O)[O-] + water (O)", "type": "nitration of the aromatic ring with nitric acid", "reaction_enthalpy_kj_per_mol": -108}
{"reaction": "N#Cc1ncoc1C(=O)Cc1cnsn1 + hydrogen cyanide (C#N) -> N#Cc1ncoc1C(O)(C#N)Cc1cnsn1", "type": "addition of hydrogen cyanide to the carbonyl group", "reaction_enthalpy_kj_per_mol": -42}
{"reaction": "N#Cc1ncoc1C(=O)Cc1cnsn1 + chlorine (ClCl) -> N#Cc1nc(Cl)oc1C(=O)Cc1cnsn1 + hydrogen chloride (Cl)", "type": "chlorination of the aromatic ring", "reaction_enthalpy_kj_per_mol": -104}
{"reaction": "CN(C)C1CCCC1ON=O + chlorine (ClCl) -> CN(C)C1CC(Cl)CC1ON=O + hydrogen chloride (Cl)", "type": "chlorination of a saturated carbon", "reaction_enthalpy_kj_per_mol": -128}
{"reaction": "CN(C)C1CCCC1ON=O + chlorine (ClCl) -> CN(C)C1(Cl)CCCC1ON=O + hydrogen chloride (Cl)", "type": "chlorination of a saturated carbon", "reaction_enthalpy_kj_per_mol": -152}
{"reaction": "C=C(C)C1C(=O)NC(=O)C1P(C)C + hydrogen bromide (Br) -> CC(CBr)C1C(=O)NC(=O)C1P(C)C", "type": "addition of hydrogen bromide to the C=C bond", "reaction_enthalpy_kj_per_mol": -66}
{"reaction": "C=C(C)C1C(=O)NC(=O)C1P(C)C + methane (C) -> C=CC1C(=O)NC(=O)C1P(C)C + ethane (CC)", "type": "exchange of groups with methane", "reaction_enthalpy_kj_per_mol": 29}
{"reaction": "C#CCCc1cccc(C2CC2)c1 + chlorine (ClCl) -> C#CCCc1ccc(Cl)c(C2CC2)c1 + hydrogen chloride (Cl)", "type": "chlorination of the aromatic ring", "reaction_enthalpy_kj_per_mol": -121}
{"reaction": "C#CCCc1cccc(C2CC2)c1 + hydrogen ([H][H]) -> C#CCCc1cccc(C(C)C)c1", "type": "opening of the three-membered ring with hydrogen", "reaction_enthalpy_kj_per_mol": -153}